Electron affinities of radicals (computed, gas phase, 298.15 K, ±0.019 eV)

radical	anion	electron affinity (eV)
[CH2]C(=O)N=CC	[CH2-]C(=O)N=CC	1.993
CCC(=O)N=C[NH]	CCC(=O)N=C[NH-]	3.189